# Calculated geometry and vibrations (gas phase, Å, at the energy minimum)

## CS(=O)(=O)[C@H]1CCCC[C@@H]1C(F)(F)F, C8H13F3O2S

Vibrational wavenumbers, cm⁻¹: 45, 71, 91, 130, 152, 183, 211, 229, 241, 256, 303, 324, 343, 364, 410, 447, 463, 496, 505, 549, 565, 581, 700, 747, 770, 809, 854, 875, 896, 945, 967, 975, 988, 1015, 1072, 1074, 1108, 1119, 1135, 1170, 1179, 1214, 1238, 1244, 1278, 1286, 1304, 1328, 1351, 1358, 1371, 1374, 1383, 1391, 1402, 1419, 1460, 1472, 1494, 1494, 1502, 1512, 3024, 3029, 3036, 3039, 3057, 3072, 3075, 3088, 3092, 3119, 3134, 3165, 3221
Zero-point energy: 5.851 eV
Entropy at 298.15 K (vibrations below 60 cm^-1 counted as 60): 480.0 J/(mol K)
Rotational constants (GHz): 0.742, 0.630, 0.401

27
CS(=O)(=O)[C@H]1CCCC[C@@H]1C(F)(F)F C8H13F3O2S
H 2.8486 -1.2283 2.7234
C 0.4886 -0.2710 -0.0778
C -0.4284 -0.2304 -2.4371
H 1.7464 0.1735 2.7673
C 2.3232 -0.4830 2.1297
H 3.0311 0.0661 1.5151
F -1.6829 2.0594 1.8626
F -0.4118 0.6062 2.7781
H -2.1573 1.0408 -2.7006
F 0.4381 2.1117 1.4897
C -1.4479 1.2230 -0.6848
C 0.2026 -1.0853 -1.3494
H 1.2397 0.4924 -0.2972
H -0.7817 2.0557 -0.9285
H 1.1310 -1.5317 -1.6938
C -0.6139 1.2866 1.6461
H -0.4712 -1.9074 -1.0918
O 2.1784 -2.2377 0.2789
H -2.3749 1.6533 -0.3137
S 1.2826 -1.4365 1.0653
O 0.2527 -2.0726 1.8344
C -0.8047 0.3882 0.4356
C -1.7134 0.4031 -1.9363
H 0.2726 0.5532 -2.7395
H -0.6155 -0.8473 -3.3158
H -2.4416 -0.3805 -1.7100
H -1.4906 -0.4015 0.7501

## C#Cc1ccnc(Br)c1, C7H4BrN

Vibrational wavenumbers, cm⁻¹: 115, 122, 170, 256, 318, 352, 448, 461, 528, 607, 654, 667, 711, 738, 845, 858, 901, 990, 1001, 1102, 1137, 1232, 1246, 1307, 1397, 1494, 1574, 1629, 2174, 3190, 3221, 3229, 3461
Zero-point energy: 2.364 eV
Entropy at 298.15 K (vibrations below 60 cm^-1 counted as 60): 374.7 J/(mol K)
Rotational constants (GHz): 2.613, 0.608, 0.493

13
C#Cc1ccnc(Br)c1 C7H4BrN
H 1.8721 3.7509 0.5186
H -1.8134 1.2862 0.0620
C 0.2388 -1.8739 -0.2051
C 0.9367 -0.6837 -0.0327
H -2.8505 -0.9545 -0.2430
C -1.2019 0.3999 -0.0098
H 2.0137 -0.6695 0.0198
C 1.3886 2.8143 0.3901
C -1.7764 -0.8478 -0.1802
Br 1.2325 -3.4778 -0.3513
N -1.0719 -1.9835 -0.2785
C 0.8404 1.7503 0.2428
C 0.1913 0.4891 0.0673

## C#CCC(O)(OC)OC, C6H10O3

Vibrational wavenumbers, cm⁻¹: 65, 77, 113, 123, 171, 221, 228, 262, 301, 344, 376, 379, 445, 504, 589, 645, 660, 696, 795, 912, 957, 1015, 1076, 1117, 1147, 1187, 1189, 1196, 1229, 1255, 1293, 1324, 1379, 1469, 1473, 1488, 1498, 1510, 1522, 1528, 2180, 3030, 3052, 3078, 3101, 3128, 3131, 3151, 3161, 3464, 3831
Zero-point energy: 4.219 eV
Entropy at 298.15 K (vibrations below 60 cm^-1 counted as 60): 420.9 J/(mol K)
Rotational constants (GHz): 2.783, 1.217, 1.048

19
C#CCC(O)(OC)OC C6H10O3
O 1.0808 0.0536 -0.0232
O -0.2055 0.7890 1.6267
C -1.2552 0.5834 -0.5392
O -0.6727 -1.2436 0.7571
C 0.0947 -1.9167 1.7512
C -0.8973 1.9179 -1.0041
H 0.8242 -1.6050 -1.2448
C 1.2773 -0.6133 -1.2596
C -0.5755 3.0178 -1.3767
H -0.3026 3.9874 -1.7115
H 2.3510 -0.7085 -1.3860
H -0.0104 -1.4280 2.7165
H 0.3697 1.5403 1.4564
H 0.8717 -0.0338 -2.0902
H -2.2146 0.6028 -0.0263
C -0.2336 0.0329 0.4618
H -1.3445 -0.1029 -1.3801
H -0.3049 -2.9243 1.7986
H 1.1473 -1.9490 1.4734

## O=C(O)c1ccc2cc[nH]c2c1, C9H7NO2

Vibrational wavenumbers, cm⁻¹: 60, 104, 180, 238, 276, 343, 381, 404, 428, 527, 558, 580, 615, 631, 640, 736, 749, 762, 789, 796, 844, 879, 911, 912, 945, 976, 1088, 1095, 1120, 1152, 1190, 1232, 1263, 1306, 1358, 1384, 1391, 1447, 1491, 1543, 1548, 1617, 1672, 1788, 3193, 3205, 3224, 3253, 3271, 3693, 3782
Zero-point energy: 3.941 eV
Entropy at 298.15 K (vibrations below 60 cm^-1 counted as 60): 395.3 J/(mol K)
Rotational constants (GHz): 2.644, 0.593, 0.484

19
O=C(O)c1ccc2cc[nH]c2c1 C9H7NO2
N -1.1924 1.9835 -0.8181
C 2.7771 -0.6508 0.5020
H -3.2540 2.3890 -1.1747
O 3.6071 0.1947 0.2698
C -2.5289 1.6667 -0.8431
H -1.6297 -2.1645 0.6103
C -0.4823 0.8994 -0.3627
C -0.9410 -1.3602 0.3931
C 0.8839 0.7412 -0.1717
C -2.7081 0.3838 -0.4061
C 1.3208 -0.4859 0.3068
H -0.7986 2.8617 -1.0952
H 0.7982 -2.4666 0.9601
H -3.6502 -0.1282 -0.3227
H 4.0770 -1.8555 1.0577
H 1.6027 1.5210 -0.3795
C -1.4117 -0.1312 -0.0911
O 3.1157 -1.8690 0.9765
C 0.4145 -1.5291 0.5887

## O=C[C@H]1S[C@H]2SCCCCC[C@]23CCCC[C@@H]3[C@H]1F, C15H23FOS2

Vibrational wavenumbers, cm⁻¹: 48, 64, 85, 105, 110, 137, 164, 178, 185, 219, 236, 250, 273, 278, 310, 315, 328, 345, 371, 373, 390, 428, 438, 465, 470, 489, 525, 550, 612, 680, 690, 730, 735, 757, 778, 796, 799, 812, 851, 857, 877, 914, 929, 942, 960, 969, 993, 999, 1004, 1031, 1048, 1050, 1060, 1082, 1094, 1108, 1132, 1138, 1150, 1166, 1175, 1191, 1204, 1215, 1233, 1244, 1247, 1264, 1280, 1288, 1303, 1313, 1318, 1328, 1330, 1333, 1365, 1372, 1376, 1382, 1386, 1390, 1392, 1396, 1396, 1424, 1430, 1473, 1479, 1487, 1491, 1502, 1508, 1510, 1513, 1520, 1774, 2971, 3018, 3022, 3028, 3030, 3034, 3036, 3041, 3048, 3057, 3061, 3065, 3071, 3074, 3075, 3076, 3081, 3087, 3092, 3098, 3101, 3105, 3120
Zero-point energy: 9.862 eV
Entropy at 298.15 K (vibrations below 60 cm^-1 counted as 60): 558.2 J/(mol K)
Rotational constants (GHz): 0.407, 0.334, 0.222

42
O=C[C@H]1S[C@H]2SCCCCC[C@]23CCCC[C@@H]3[C@H]1F C15H23FOS2
O -0.4708 -1.9369 4.3501
H 2.1396 -2.0698 0.7992
C 0.7983 -0.9587 -1.4483
H -3.9686 -0.3829 1.0508
H 3.5035 0.5022 0.9894
C -3.4918 0.8835 -0.6421
H 2.4411 -1.1721 -2.8153
H 2.6036 1.5370 -0.0917
C 0.3124 -0.0952 -0.2681
H 0.0272 -0.9787 -2.2223
C -3.4221 0.5369 0.8426
H 0.8929 1.6947 -1.2845
C 2.7385 0.4992 0.2142
H -1.3518 0.6256 -2.3160
H 1.0915 0.6750 1.5880
C 1.4229 -0.0246 0.8124
H 0.9137 -1.9906 -1.1146
H -3.0521 2.5293 -1.9135
C 3.2045 -0.3324 -0.9804
H 1.9734 0.4880 -2.5458
H -3.3434 -0.0157 -1.2448
C -0.9759 -0.7032 0.3263
C 1.6976 -1.3631 1.5000
C 0.5323 -2.0497 2.1870
C 0.0471 -1.3387 3.4419
H -0.1201 1.9918 0.0998
C 2.1186 -0.4708 -2.0442
F 2.6613 -1.1367 2.4944
H 3.5060 -1.3270 -0.6432
C 0.0076 1.3383 -0.7636
H 4.0966 0.1222 -1.4130
H -0.8930 2.2933 -2.4325
C -2.5359 1.9806 -1.1244
H -2.3576 2.6971 -0.3186
S -1.7573 0.4179 1.5335
H -3.8782 1.3313 1.4344
H 0.2219 -0.2536 3.5024
H -1.6920 -0.8389 -0.4837
H -4.5220 1.1895 -0.8372
S -0.7785 -2.3773 0.9854
C -1.1883 1.5256 -1.7158
H 0.8473 -3.0426 2.5120

## O=C[C@H]1S[C@H]2SCCCCC[C@@]23CCCC[C@H]3[C@H]1F, C15H23FOS2

Vibrational wavenumbers, cm⁻¹: 28, 56, 80, 100, 102, 124, 168, 181, 199, 208, 219, 234, 252, 261, 275, 304, 313, 319, 358, 374, 402, 441, 451, 468, 475, 491, 520, 577, 652, 670, 679, 737, 755, 760, 794, 808, 822, 831, 854, 866, 889, 908, 916, 927, 953, 970, 986, 1000, 1013, 1042, 1056, 1065, 1078, 1089, 1099, 1105, 1116, 1132, 1143, 1166, 1173, 1204, 1206, 1209, 1234, 1240, 1252, 1283, 1286, 1296, 1301, 1314, 1318, 1329, 1334, 1359, 1366, 1370, 1378, 1382, 1384, 1388, 1394, 1396, 1399, 1410, 1415, 1474, 1478, 1487, 1492, 1495, 1502, 1508, 1511, 1516, 1772, 2974, 2998, 3015, 3027, 3030, 3030, 3033, 3037, 3038, 3049, 3053, 3055, 3060, 3064, 3068, 3074, 3076, 3077, 3093, 3095, 3103, 3110, 3117
Zero-point energy: 9.856 eV
Entropy at 298.15 K (vibrations below 60 cm^-1 counted as 60): 563.9 J/(mol K)
Rotational constants (GHz): 0.418, 0.293, 0.220

42
O=C[C@H]1S[C@H]2SCCCCC[C@@]23CCCC[C@H]3[C@H]1F C15H23FOS2
H -3.0604 1.4163 2.5309
C -0.7172 -0.5869 -1.8609
C -2.8795 0.3645 2.3117
S -1.0531 2.3679 -0.4100
C 1.0342 4.0506 -0.8123
H 0.5350 4.3223 -1.7558
H 2.3617 -1.6821 -0.8738
C -1.1651 -1.5392 2.7958
C -1.7349 -0.1663 3.1738
O 1.7933 4.8073 -0.2597
H 2.1722 -1.8861 -3.2632
C 0.7263 2.6707 -0.2730
H 0.5804 -2.3015 -0.0740
C 0.0682 -1.5756 1.8705
C -0.1440 -0.3193 -0.4618
S -2.6999 0.1401 0.5250
F 1.2436 1.7801 -2.3909
H 3.1646 -0.3043 -1.5789
H -0.9252 0.5659 3.2145
C -0.1703 -1.6389 0.3508
H -1.9548 -2.1608 2.3659
H -0.7761 0.3553 -2.4078
H 1.7438 0.1792 0.4393
H -1.1322 -2.1214 0.1708
H -0.8677 -2.0243 3.7268
C -0.9961 0.7063 0.3041
H 1.0324 2.6504 0.7750
H -0.5706 0.8227 1.2992
H -2.1249 -0.2125 4.1929
H 0.7385 -0.7503 2.1322
C 0.1234 -1.5826 -2.6563
H 0.0933 -2.5640 -2.1780
H 1.5990 -0.2388 -3.4390
H -1.7370 -0.9648 -1.7536
H 2.5898 1.8598 -0.9222
C 1.5269 1.6236 -1.0340
C 1.5678 -1.1113 -2.7890
C 1.3221 0.1819 -0.5741
H -0.3139 -1.7107 -3.6473
H 0.6196 -2.4798 2.1330
C 2.1837 -0.7627 -1.4328
H -3.7969 -0.1812 2.5360